**Conformers of O=C(O)C/C=N\OC(=O)CCCO (computed, isolated molecules, atoms numbered as in the SMILES, hydrogens last, ±0.4 kJ/mol)**

conformer: shape, ΔE (kJ/mol)
1: O1-C2-O3-H14 0°; O1-C2-C4-C5 -3°; C2-C4-C5-N6 -176°; C5-N6-O7-C8 -179°; N6-O7-C8-O9 1°; hydrogen bond O13-H···O9 2.26 Å, 0.00
2: O1-C2-O3-H14 0°; O1-C2-C4-C5 -2°; C2-C4-C5-N6 180°; C5-N6-O7-C8 -177°; N6-O7-C8-O9 179°; hydrogen bond O13-H···O9 2.18 Å, 1.08
3: O1-C2-O3-H14 0°; O1-C2-C4-C5 -3°; C2-C4-C5-N6 -180°; C5-N6-O7-C8 177°; N6-O7-C8-O9 -1°, 1.64
4: O1-C2-O3-H14 0°; O1-C2-C4-C5 -2°; C2-C4-C5-N6 -179°; C5-N6-O7-C8 179°; N6-O7-C8-O9 177°, 3.51
5: O1-C2-O3-H14 0°; O1-C2-C4-C5 3°; C2-C4-C5-N6 -180°; C5-N6-O7-C8 -179°; N6-O7-C8-O9 0°, 5.00